## Calculated enthalpies of isomers (isolated molecules, 298.15 K)

### C5H10N2O3 (±0.8 kJ/mol)

isomer	relative enthalpy (kJ/mol)
NC(=O)[C@](N)(O)C[C@@H]1CO1	0
NC(=O)[C@](N)(O)C[C@H]1CO1	6

### C11H9F3N4O3S (±4 kJ/mol)

isomer	relative enthalpy (kJ/mol)
Cc1oncc1NC(=O)NC(=O)c1nsc(C(F)(F)F)c1C	0
CC(=O)Nc1nocc1S[C@H](OC(F)(F)F)c1cnccn1	120

### C8H19NS (±1.9 kJ/mol)

isomer	relative enthalpy (kJ/mol)
CN(C)CSCC(C)(C)C	43
CSCCCCCN(C)C	68
CSC[C@H](N)CC(C)(C)C	0

### C14H23N5O3S (±1.4 kJ/mol)

isomer	relative enthalpy (kJ/mol)
CS[C@]12CCCC[C@]1(NN)NCO[C@@H]2COc1ncncc1O	22
CS[C@]12CCCC[C@@]1(NN)NCO[C@@H]2COc1ncncc1O	0
CS[C@]12CCCC[C@]1(NN)NCO[C@H]2COc1ncncc1O	19
CS[C@]12CCCC[C@@]1(NN)NCO[C@H]2COc1ncncc1O	4

### C15H14BrCl (±3 kJ/mol)

isomer	relative enthalpy (kJ/mol)
Clc1ccc([C@H](Br)CCc2ccccc2)cc1	9
Cc1ccc([C@H](Br)Cc2ccc(Cl)cc2)cc1	0
Cc1ccc(C[C@H](Br)c2ccc(Cl)cc2)cc1	1

### C9H11NO (±2 kJ/mol)

isomer	relative enthalpy (kJ/mol)
CCc1cccc(C(C)=O)n1	0
CCc1ccc(C(C)=O)cn1	7
COc1cccc(C2CC2)n1	108
CC(C)c1cccc(C=O)n1	23
COc1ccc(C2CC2)cn1	125
OCc1cccc(C2CC2)n1	99

### C15H17NO2 (±3 kJ/mol)

isomer	relative enthalpy (kJ/mol)
CC(=O)Oc1ccc2ccc(C(C)(C)C)cc2n1	0
Nc1ccc([C@H](CO)COc2ccccc2)cc1	119
C=CCC[C@H](C)OC(=O)Cc1ccc(C#N)cc1	113
CC(=O)Oc1ccc2ccc(C(C)(C)C)nc2c1	9
Cc1ccc(COCOCc2ccncc2)cc1	159
Nc1ccc(C[C@H](CO)Oc2ccccc2)cc1	107
C=C(C)CC(=O)O[C@H](C)Cc1ccc(C#N)cc1	92
COC(=O)c1ccc2ccc(C(C)(C)C)nc2c1	7
C=C(C)C[C@H](C)OC(=O)Cc1ccc(C#N)cc1	98
COC(=O)c1ccc2ccc(C(C)(C)C)cc2n1	25
C[C@H](Cc1ccc(C#N)cc1)OC(=O)CC1CC1	133
Nc1ccc(COCOCc2ccccc2)cc1	147

### C8H14O4 (±0.9 kJ/mol)

isomer	relative enthalpy (kJ/mol)
CCO[C@H]1CO[C@H](C(=O)OC)C1	2
CCO[C@H]1CO[C@@H](C(=O)OC)C1	0